Enthalpies of isomers, calculated (gas phase, 298.15 K, ±0.01 eV):

**C6H7Br**

{"isomer": "CC#CC/C=C\\Br", "enthalpy_above_the_lowest_of_these_ev": 0.017}
{"isomer": "CC#CC/C=C/Br", "enthalpy_above_the_lowest_of_these_ev": 0.000}

**C16H21BO4**

{"isomer": "Cc1cccc(C[C@@H](B(O)O)[C@@H]2C[C@@H](C=O)C[C@@H]2C=O)c1", "enthalpy_above_the_lowest_of_these_ev": 0.176}
{"isomer": "Cc1cccc(C[C@@H](B(O)O)[C@H]2C[C@@H](C=O)C[C@@H]2C=O)c1", "enthalpy_above_the_lowest_of_these_ev": 0.151}
{"isomer": "Cc1cccc(C[C@@H](B(O)O)[C@@H]2C[C@H](C=O)C[C@@H]2C=O)c1", "enthalpy_above_the_lowest_of_these_ev": 0.148}
{"isomer": "Cc1cccc(C[C@@H](B(O)O)[C@@H]2C[C@H](C=O)C[C@H]2C=O)c1", "enthalpy_above_the_lowest_of_these_ev": 0.000}

**C9H15NO2S**

{"isomer": "C1N[C@@H]2OCC[C@@H]3SCC[C@H]3[C@H]2O1", "enthalpy_above_the_lowest_of_these_ev": 0.368}
{"isomer": "C1N[C@@H]2OCC[C@@H]3SCC[C@@H]3[C@H]2O1", "enthalpy_above_the_lowest_of_these_ev": 0.159}
{"isomer": "C1N[C@@H]2OCC[C@H]3SCC[C@@H]3[C@@H]2O1", "enthalpy_above_the_lowest_of_these_ev": 0.080}
{"isomer": "C1N[C@@H]2OCC[C@@H]3SCC[C@H]3[C@@H]2O1", "enthalpy_above_the_lowest_of_these_ev": 0.000}

**C10H10N2O2**

{"isomer": "C=C(/C=C\\N)c1ccc([N+](=O)[O-])cc1", "enthalpy_above_the_lowest_of_these_ev": 0.009}
{"isomer": "C=C(/C=C/N)c1ccc([N+](=O)[O-])cc1", "enthalpy_above_the_lowest_of_these_ev": 0.000}

**C7H5F3O3**

{"isomer": "C#C/C(O)=C\\C(=O)COC(F)(F)F", "enthalpy_above_the_lowest_of_these_ev": 0.402}
{"isomer": "C#C/C(O)=C/C(=O)COC(F)(F)F", "enthalpy_above_the_lowest_of_these_ev": 0.000}

**C16H19N5O**

{"isomer": "O/N=C\\N1CC[C@@H](Cc2ccc3c(c2)NCC3)c2[nH]cnc21", "enthalpy_above_the_lowest_of_these_ev": 0.105}
{"isomer": "O/N=C/N1CC[C@@H](Cc2ccc3c(c2)NCC3)c2[nH]cnc21", "enthalpy_above_the_lowest_of_these_ev": 0.000}

**C3H4F3NO**

{"isomer": "N[C@@H]1O[C@@H]1C(F)(F)F", "enthalpy_above_the_lowest_of_these_ev": 0.049}
{"isomer": "N[C@@H]1O[C@H]1C(F)(F)F", "enthalpy_above_the_lowest_of_these_ev": 0.000}

**C4H9NO2**

{"isomer": "COC/C=[N+](/C)[O-]", "enthalpy_above_the_lowest_of_these_ev": 2.967}
{"isomer": "COCC/C=N/O", "enthalpy_above_the_lowest_of_these_ev": 2.470}
{"isomer": "OCN1CCCO1", "enthalpy_above_the_lowest_of_these_ev": 2.273}
{"isomer": "CO[C@@H]1C[N@@]1CO", "enthalpy_above_the_lowest_of_these_ev": 2.161}
{"isomer": "O[C@@H]1CCN(O)C1", "enthalpy_above_the_lowest_of_these_ev": 1.997}
{"isomer": "NCOC[C@@H]1CO1", "enthalpy_above_the_lowest_of_these_ev": 1.981}
{"isomer": "COC[C@@H]1O[C@H]1N", "enthalpy_above_the_lowest_of_these_ev": 1.940}
{"isomer": "COCCC(=N)O", "enthalpy_above_the_lowest_of_these_ev": 0.718}
{"isomer": "CNC(=O)COC", "enthalpy_above_the_lowest_of_these_ev": 0.461}
{"isomer": "COCCC(N)=O", "enthalpy_above_the_lowest_of_these_ev": 0.172}
{"isomer": "CC(=O)C[C@@H](N)O", "enthalpy_above_the_lowest_of_these_ev": 0.093}
{"isomer": "CC(=O)[C@@](C)(N)O", "enthalpy_above_the_lowest_of_these_ev": 0.000}